# Geometry, computed (isolated molecules, Å, at the energy minimum)

## CCC(C)(C)CBr, C6H13Br

Rotational constants (GHz): 2.509, 1.069, 0.912

20
C6H13Br
H -0.449 2.188 0.933
H -1.869 1.532 -0.990
H 2.117 -0.637 1.081
H 2.385 -1.963 -0.038
H 1.013 2.008 -0.038
C 0.320 1.480 0.618
H -0.707 -0.711 1.759
C 0.783 -0.653 -0.642
C -0.307 0.297 -0.127
C -1.237 -0.379 0.872
H 1.004 -2.007 1.042
C 1.616 -1.348 0.426
H 0.866 1.161 1.505
H -2.045 0.287 1.163
C -1.099 0.830 -1.317
H -0.434 1.353 -2.004
H 0.309 -1.409 -1.272
Br -2.121 -1.978 0.185
H -1.584 0.020 -1.860
H 1.437 -0.071 -1.296

## O=C1O[C@@H](O)C[C@H]1C1CC1, C7H10O3

Rotational constants (GHz): 2.049, 1.134, 0.880

20
C7H10O3
H 0.600 2.747 1.410
C 0.098 0.653 0.858
C 0.581 -0.378 -0.133
C -0.097 -1.716 0.125
H -0.952 0.897 0.779
H -2.964 -0.566 -1.422
H 0.953 -0.471 -2.267
O -2.160 -0.041 -1.392
C -1.091 -0.860 -1.759
H 1.470 -0.055 2.437
C 0.203 -0.081 -1.582
H 0.049 0.975 -1.782
C 1.027 1.771 1.242
H 0.066 0.918 3.060
C 0.706 0.678 2.227
H 1.653 -0.519 0.000
H 2.012 1.774 0.798
O -0.995 -1.975 -0.874
O 0.078 -2.473 1.029
H -1.237 -1.278 -2.753

## COC(=O)c1cnc(S(=O)(=O)[C@@]23CNCC[C@H]2[C@@H](NC(C)=O)C3)[nH]1, C14H20N4O5S

Rotational constants (GHz): 0.314, 0.150, 0.113

44
C14H20N4O5S
H 0.523 2.069 -6.292
O 2.055 0.846 1.727
H -0.648 -0.880 -0.912
H 1.628 3.376 -5.834
H -5.112 1.648 0.175
C -1.786 -1.157 1.035
O 0.958 2.192 -4.266
H -0.646 -2.537 -0.275
N 2.796 -0.478 -1.133
C 3.011 -0.232 -2.458
H -1.887 0.934 0.801
H -0.704 -2.424 2.259
O -0.031 1.419 0.538
C -4.334 1.624 0.933
C -0.360 -0.769 3.474
S 1.044 0.486 0.783
C 0.743 2.819 -5.539
H 2.502 -0.883 2.921
C -0.659 -1.482 -0.005
H 1.266 -3.086 1.471
O -4.536 -0.739 1.210
C 1.791 0.309 -0.807
H 1.315 -1.206 4.809
H -1.165 -0.917 4.195
N 1.343 1.044 -1.847
H -0.128 0.297 3.431
C 2.124 0.714 -2.921
C 1.607 -2.049 1.539
H -2.577 -1.898 1.098
H -3.566 2.356 0.692
N 1.957 -1.732 2.921
O 2.651 1.029 -5.202
C 0.873 -1.607 3.899
H 3.781 -0.733 -3.017
H -4.791 1.884 1.886
H 0.510 -2.612 4.131
H 0.598 1.722 -1.816
C 0.428 -1.174 1.072
C -3.800 0.216 1.029
H -0.100 3.483 -5.396
C -0.690 -1.336 2.118
H 2.498 -1.945 0.924
C 1.968 1.305 -4.251
N -2.449 0.105 0.898